Enthalpies of isomers of C16H23BO3S, calculated (gas phase, 298.15 K, from a machine-learned potential, ±0.3 kcal/mol)

isomer,ΔH relative to the lowest isomer listed (kcal/mol)
CC[C@@]1(OCc2ccccc2)CC[C@@]2(C)C[C@@]2(B(O)O)S1,0.0
CC[C@@]1(OCc2ccccc2)CC[C@]2(C)C[C@]2(B(O)O)S1,5.4